## Computed reaction enthalpies from bond strengths (isolated molecules, 298.15 K, bond dissociation enthalpies in kJ/mol, machine-learned potential, ±2 kJ/mol)

SC1CCC(S)CC1 + [H][H] -> SC1CCCCC1 + S; broken C-S in SC1CCC(S)CC1 313.1, H-H in [H][H] 435.4; formed C-H in SC1CCCCC1 414.9, S-H in S 380.5; ΔH 748.5 - 795.4 = -46.9 kJ/mol

CC=CCCc1ccccc1 + C -> CCC=CCCc1ccccc1 + [H][H]; broken C-H in CC=CCCc1ccccc1 365.2, C-H in C 438.0; formed C-C in CCC=CCCc1ccccc1 315.3, H-H in [H][H] 435.4; ΔH 803.2 - 750.7 = 52.5 kJ/mol